Computed tautomers (isolated molecules, 298.15 K, ±1.7 kJ/mol)

tautomer A: tautomer B; ΔH (A to B) (kJ/mol); ΔG (A to B) (kJ/mol)
OC(=C1CC1)C1CCC1: O=C(C1CCC1)C1CC1; -95.6; -95.4
OC(=C1CCC1)C1CC1: O=C(C1CCC1)C1CC1; -63.1; -62.8